Distorted molecules: calculated positions (Å) and forces (eV/Å, ±0.009); atoms in the order of the SMILES, hydrogens last

**CC#C[C@H]1C[C@H]1c1ccccc1**

Energy above the relaxed shape: 2.917 eV

atom x y z Fx Fy Fz
C1 0.450 3.410 0.986 0.030 -0.017 0.014
C2 1.096 2.210 0.463 -0.014 0.013 0.008
C3 1.619 1.210 0.033 0.004 0.007 -0.005
C4 2.200 0.002 -0.486 0.019 -0.004 0.003
C5 2.280 -1.221 0.400 -0.005 0.003 -0.016
C6 1.308 -1.204 -0.737 0.018 -0.012 -0.043
C7 -0.158 -1.108 -0.499 0.072 0.001 0.000
C8 -0.946 -0.315 -1.336 1.077 0.663 -1.068
C9 -2.318 -0.224 -1.141 4.395 3.211 -5.148
C10 -2.603 -0.948 -0.150 -15.228 1.067 2.105
C11 -2.149 -1.717 0.735 5.268 -3.915 3.823
C12 -0.774 -1.806 0.538 1.215 -0.804 0.752
H13 0.762 4.290 0.427 0.003 0.009 -0.005
H14 0.706 3.565 2.033 -0.004 -0.001 -0.016
H15 -0.632 3.325 0.909 -0.021 0.002 0.001
H16 3.011 0.142 -1.187 -0.008 -0.004 0.006
H17 3.159 -1.841 0.320 -0.003 -0.003 0.001
H18 1.878 -1.107 1.395 -0.002 0.000 0.011
H19 1.589 -1.783 -1.608 0.008 0.011 0.018
H20 -0.471 0.244 -2.132 0.201 -0.011 -0.036
H21 -2.914 0.398 -1.796 -0.292 -0.290 0.435
H22 -3.992 -0.855 0.050 3.424 -0.226 -0.495
H23 -2.612 -2.265 1.544 -0.370 0.320 -0.330
H24 -0.173 -2.421 1.194 0.213 -0.022 -0.019

**C=C[C@H]1C[C@H]1/C=C/NC(C)=O**

Energy above the relaxed shape: 0.351 eV

atom x y z Fx Fy Fz
C1 -1.131 3.446 0.321 -0.351 -0.064 0.270
C2 -1.432 2.632 -0.687 0.179 -0.113 -0.072
C3 -0.524 2.172 -1.751 1.212 0.093 0.597
C4 0.994 2.236 -1.559 0.125 1.350 0.194
C5 0.324 0.923 -1.581 -0.398 -0.415 1.691
C6 0.242 0.134 -0.321 0.034 -0.170 -0.442
C7 0.333 -1.204 -0.275 -0.183 1.925 0.969
N8 0.255 -1.921 0.900 0.430 -1.944 0.509
C9 0.451 -3.308 0.925 -0.948 0.656 -0.450
C10 0.269 -3.940 2.271 3.853 0.021 -0.058
O11 0.604 -3.969 -0.083 0.269 0.271 0.079
H12 -0.160 3.873 0.468 0.400 0.128 -0.116
H13 -1.872 3.691 1.069 -0.053 0.002 -0.045
H14 -2.421 2.228 -0.747 -0.546 -0.078 0.031
H15 -0.859 2.325 -2.752 -0.212 0.113 -0.445
H16 1.559 2.570 -2.428 -0.026 -0.249 0.259
H17 1.387 2.615 -0.592 -0.424 -0.379 -0.801
H18 0.462 0.321 -2.423 0.107 -0.706 -1.287
H19 0.102 0.682 0.595 -0.059 0.194 0.239
H20 0.487 -1.785 -1.121 0.194 -1.030 -1.325
H21 0.157 -1.495 1.803 -0.033 0.401 -0.186
H22 1.138 -4.651 2.442 -1.130 0.685 -0.331
H23 -0.605 -4.469 2.303 -2.222 -1.314 0.054
H24 0.332 -3.234 3.065 -0.218 0.621 0.668

**N#CC[C@@H]1[C@H]2[C@H](c3ccc([N+](=O)[O-])cc3)[C@@H]12**

Energy above the relaxed shape: 2.958 eV

atom x y z Fx Fy Fz
N1 2.136 -3.871 -0.648 -0.044 0.008 -0.029
C2 1.188 -3.773 -1.304 0.050 -0.011 0.037
C3 -0.018 -3.611 -2.116 0.012 -0.005 -0.028
C4 -0.709 -2.286 -1.868 -0.022 0.012 -0.030
C5 0.115 -1.079 -1.573 -0.008 0.023 0.022
C6 -0.923 -0.271 -0.856 -0.196 0.081 -0.108
C7 -0.470 0.773 0.097 -0.778 -0.936 -1.139
C8 -1.209 1.950 0.226 -0.133 0.030 -0.076
C9 -0.816 2.948 1.106 -1.029 1.159 -0.102
C10 0.332 2.752 1.855 -5.034 5.570 -0.543
N11 0.759 3.802 2.787 0.700 -0.409 0.308
O12 0.060 4.802 2.872 -0.049 -0.210 -0.172
O13 1.785 3.613 3.422 -0.097 -0.024 -0.091
C14 0.826 1.630 1.572 12.860 -0.992 9.103
C15 0.683 0.608 0.870 -3.238 -5.128 -5.423
C16 -0.705 -1.708 -0.495 0.016 0.019 0.054
H17 0.263 -3.697 -3.166 -0.002 0.003 0.013
H18 -0.695 -4.435 -1.893 -0.007 -0.006 0.006
H19 -1.604 -2.159 -2.476 0.022 0.002 0.020
H20 1.180 -0.934 -1.617 0.022 -0.006 -0.009
H21 -1.831 -0.018 -1.399 -0.015 -0.038 -0.031
H22 -2.102 2.084 -0.369 0.034 -0.008 0.021
H23 -1.377 3.862 1.216 -0.188 0.029 -0.124
H24 1.979 1.485 2.356 -3.089 0.527 -2.027
H25 1.268 -0.297 0.784 0.220 0.316 0.350
H26 -0.384 -2.135 0.439 -0.003 -0.007 -0.004

**NCC(O)(O)OC(F)(F)F**

Energy above the relaxed shape: 6.356 eV

atom x y z Fx Fy Fz
N1 -0.099 2.141 -0.187 -2.468 -0.156 -2.708
C2 -1.198 1.040 -0.350 5.384 -0.760 9.204
C3 -0.515 -0.339 -0.338 3.628 3.615 -2.737
O4 0.498 -0.260 -1.353 -4.595 -8.103 0.088
O5 -1.262 -1.314 -0.821 -6.177 8.612 1.770
O6 0.119 -0.376 0.958 -1.009 -3.891 -2.150
C7 1.156 -1.445 1.034 -1.184 12.438 -14.777
F8 1.186 -2.421 0.341 -1.976 -6.548 -3.646
F9 2.277 -0.716 0.607 1.281 0.844 -2.107
F10 1.382 -1.484 2.094 2.478 -4.209 22.153
H11 0.166 2.085 0.769 0.133 0.487 0.676
H12 -0.503 3.095 -0.458 0.783 -2.027 0.947
H13 -1.902 1.114 -0.979 -4.626 1.035 -5.116
H14 -1.633 0.951 0.719 -0.372 0.604 -1.689
H15 0.988 0.429 -1.389 4.699 7.463 0.527
H16 -1.008 -2.105 -0.877 4.021 -9.403 -0.436

**C=C/C=C(/C=O)C(=O)COC**

Energy above the relaxed shape: 1.162 eV

atom x y z Fx Fy Fz
C1 0.950 -2.455 2.986 -0.343 -1.366 0.903
C2 0.988 -1.798 1.853 -0.986 2.911 -0.556
C3 0.318 -0.409 1.764 1.866 -3.412 -0.035
C4 0.340 0.331 0.658 -0.085 1.178 -0.242
C5 -0.282 1.666 0.802 -0.774 -4.608 5.275
O6 -0.198 2.518 0.049 0.201 4.981 -4.156
C7 1.046 0.040 -0.637 -0.494 -1.496 -0.404
O8 2.092 -0.569 -0.702 0.182 0.327 0.294
C9 0.309 0.371 -1.942 -2.254 1.333 4.779
O10 -1.095 0.222 -1.689 1.763 -1.544 1.530
C11 -1.817 1.014 -2.502 -1.922 -2.235 -3.489
H12 0.409 -2.116 3.851 -0.025 0.237 0.203
H13 1.340 -3.461 3.026 0.229 0.039 0.192
H14 1.529 -2.198 1.022 0.032 0.085 -0.496
H15 -0.147 -0.115 2.700 -0.198 0.333 -0.287
H16 -0.791 1.754 1.850 0.358 0.179 -1.237
H17 0.639 -0.227 -2.666 1.309 -2.278 -3.043
H18 0.471 1.394 -2.069 0.594 1.727 -0.846
H19 -1.596 1.996 -2.406 0.901 3.291 0.377
H20 -1.602 0.712 -3.603 -0.685 0.571 1.376
H21 -2.888 0.903 -2.287 0.333 -0.253 -0.139

**C/N=C(/C)c1cccs1**

Energy above the relaxed shape: 4.291 eV

atom x y z Fx Fy Fz
C1 -2.193 0.873 0.576 -0.297 -5.206 2.693
N2 -0.974 1.139 1.316 -2.385 0.210 0.429
C3 0.140 0.580 1.101 -4.712 -1.311 -5.058
C4 1.048 0.832 2.046 9.353 1.136 -0.946
C5 0.417 -0.306 -0.112 -1.634 2.359 -0.015
C6 -0.120 -0.089 -1.447 7.298 -8.806 3.784
C7 0.471 -1.067 -2.331 2.263 -1.635 7.208
C8 1.360 -2.048 -1.511 -5.804 6.839 -1.027
S9 1.499 -1.577 0.091 -0.350 -0.031 -0.783
H10 -2.278 1.546 -0.118 -0.560 3.932 -4.114
H11 -3.142 0.974 1.202 1.575 -0.316 -0.400
H12 -2.207 -0.171 0.007 -0.004 1.889 1.320
H13 1.496 -0.058 2.404 0.798 -0.819 0.613
H14 0.915 1.518 2.759 -1.451 2.177 2.645
H15 2.121 1.492 1.395 -2.591 -2.086 1.683
H16 -0.607 0.638 -1.760 -4.635 6.471 -2.295
H17 0.247 -1.158 -3.305 -0.442 -0.470 -3.290
H18 1.953 -2.685 -1.912 3.577 -4.334 -2.446

**OCCCOCCCO**

Energy above the relaxed shape: 2.004 eV

atom x y z Fx Fy Fz
O1 0.279 1.965 -1.872 0.018 -0.105 0.050
C2 1.452 1.272 -2.256 0.705 1.304 -0.779
C3 2.158 0.617 -1.078 -0.169 2.271 -1.978
C4 1.260 -0.459 -0.798 3.749 -4.569 7.673
O5 0.121 -0.198 -0.133 -2.503 1.623 -0.517
C6 -0.636 -1.287 0.369 0.195 -0.202 -0.286
C7 -1.992 -0.771 0.792 -0.021 0.061 -0.020
C8 -1.910 0.215 1.937 0.012 -0.025 0.036
O9 -1.380 -0.477 3.063 -0.028 0.016 -0.039
H10 -0.202 1.371 -1.287 -0.122 0.106 0.026
H11 1.221 0.509 -3.010 0.047 0.024 0.029
H12 2.104 2.008 -2.722 -0.100 0.133 -0.181
H13 2.283 1.353 -0.283 -0.208 -0.261 0.103
H14 3.154 0.292 -1.389 -0.282 -0.328 0.080
H15 1.954 -1.037 0.302 -0.930 0.730 -2.353
H16 1.334 -1.358 -1.326 -0.610 -0.893 -1.846
H17 -0.743 -2.050 -0.410 0.013 0.035 0.029
H18 -0.115 -1.733 1.220 0.178 0.064 -0.042
H19 -2.478 -0.291 -0.059 -0.009 -0.013 0.012
H20 -2.611 -1.618 1.096 0.049 0.013 0.000
H21 -1.265 1.050 1.661 0.007 0.019 -0.003
H22 -2.907 0.603 2.160 -0.005 0.004 -0.007
H23 -1.241 0.156 3.767 0.014 -0.006 0.011

**CC(=O)N[C@H]1CC[C@@H]1Cl**

Energy above the relaxed shape: 1.178 eV

atom x y z Fx Fy Fz
C1 0.240 3.038 0.150 1.006 1.427 0.281
C2 0.436 1.564 0.189 2.596 -2.016 1.161
O3 1.411 0.959 0.758 -2.537 2.047 -1.453
N4 -0.552 0.879 -0.410 -1.052 -1.677 -0.712
C5 -0.596 -0.629 -0.445 0.169 1.844 0.190
C6 0.548 -1.483 -0.917 4.103 2.366 -2.417
C7 0.266 -2.579 0.011 -5.698 1.934 0.050
C8 -0.489 -1.394 0.813 0.610 -0.688 2.067
Cl9 -2.058 -1.779 1.586 0.256 0.093 0.230
H10 -0.370 3.400 -0.710 0.293 -0.306 0.905
H11 -0.142 3.316 1.132 -0.739 0.053 -0.193
H12 1.197 3.607 0.185 -0.393 -0.776 -0.521
H13 -1.352 1.405 -0.790 0.870 -0.687 0.368
H14 -1.494 -0.963 -0.893 -0.970 0.207 -0.870
H15 1.571 -0.943 -0.692 -2.021 -1.105 -0.347
H16 0.542 -1.731 -1.964 0.108 -0.021 -0.530
H17 0.975 -2.978 0.584 2.783 -2.105 1.717
H18 -0.580 -3.228 -0.373 1.403 0.253 0.544
H19 0.199 -0.855 1.520 -0.786 -0.841 -0.468